Computed enthalpies of isomers (isolated molecules, 298.15 K, ±1 kJ/mol):

**C11H8F4O2**

isomer: ΔH relative to the lowest isomer listed (kJ/mol)
- O=C[C@H](/C=C\c1ccc(F)cc1)OC(F)(F)F: 5.4
- O=C[C@H](/C=C/c1ccc(F)cc1)OC(F)(F)F: 0.0

**C4H5BN2O4**

- N#CCC(=O)O/N=C\B(O)O: 3.1
- N#CCC(=O)O/N=C/B(O)O: 0.0

**C14H22N4O2S**

- O=S(=O)(Nc1cccnn1)[C@H]1CC[C@H]2CCCCN[C@@H]2C1: 23.5
- O=S(=O)(Nc1cccnn1)[C@H]1CC[C@H]2CCCCN[C@H]2C1: 16.7
- O=S(=O)(Nc1cccnn1)[C@H]1CC[C@@H]2CCCCN[C@@H]2C1: 6.3
- O=S(=O)(Nc1cccnn1)[C@H]1CC[C@@H]2CCCCN[C@H]2C1: 0.0

**C9H19NO**

- CC[C@H]1CCC[C@H](N(C)C)O1: 6.4
- CC[C@H]1CCC[C@@H](N(C)C)O1: 0.0